Bond dissociation enthalpies, computed (isolated molecules, 298.15 K, ±2 kJ/mol)

CS(=O)(=O)CNS(=O)(=O)CC(=O)O

bond: radicals formed, bond dissociation enthalpy (kJ/mol)
- O-H: CS(=O)(=O)CNS(=O)(=O)CC([O])=O + [H] (hydrogen atom), 464.6
- C-O: CS(=O)(=O)CNS(=O)(=O)C[C]=O + [OH] (hydroxyl radical), 456.7
- N-H: CS(=O)(=O)C[N]S(=O)(=O)CC(=O)O + [H] (hydrogen atom), 445.8
- C-H: [CH2]S(=O)(=O)CNS(=O)(=O)CC(=O)O + [H] (hydrogen atom), 437.9
- C-H: CS(=O)(=O)CNS(=O)(=O)[CH]C(=O)O + [H] (hydrogen atom), 412.4
- C-H: CS(=O)(=O)[CH]NS(=O)(=O)CC(=O)O + [H] (hydrogen atom), 395.8
- C-N: [CH2]S(C)(=O)=O + [NH]S(=O)(=O)CC(=O)O, 391.3
- C-C: [CH2]S(=O)(=O)NCS(C)(=O)=O + O=[C]O, 382.6
- N-S: CS(=O)(=O)C[NH] + O=C(O)C[S](=O)=O, 322.1
- C-S: [CH3] (methyl radical) + O=C(O)CS(=O)(=O)NC[S](=O)=O, 299.1
- C-S: CS(=O)(=O)CN[S](=O)=O + [CH2]C(=O)O, 288.8
- C-S: C[S](=O)=O + [CH2]NS(=O)(=O)CC(=O)O, 275.8

CS(=O)(=O)CNS(=O)(=O)CC(F)(F)F

- C-F: CS(=O)(=O)CNS(=O)(=O)C[C](F)F + [F] (fluorine atom), 523.5
- N-H: CS(=O)(=O)C[N]S(=O)(=O)CC(F)(F)F + [H] (hydrogen atom), 443.5
- C-H: [CH2]S(=O)(=O)CNS(=O)(=O)CC(F)(F)F + [H] (hydrogen atom), 438.4
- C-H: CS(=O)(=O)CNS(=O)(=O)[CH]C(F)(F)F + [H] (hydrogen atom), 434.0
- C-H: CS(=O)(=O)[CH]NS(=O)(=O)CC(F)(F)F + [H] (hydrogen atom), 402.8
- C-C: [CH2]S(=O)(=O)NCS(C)(=O)=O + F[C](F)F, 402.6
- C-N: [CH2]S(C)(=O)=O + [NH]S(=O)(=O)CC(F)(F)F, 387.4
- N-S: CS(=O)(=O)C[NH] + O=[S](=O)CC(F)(F)F, 319.9
- C-S: [CH3] (methyl radical) + O=[S](=O)CNS(=O)(=O)CC(F)(F)F, 303.7
- C-S: CS(=O)(=O)CN[S](=O)=O + [CH2]C(F)(F)F, 302.0
- C-S: C[S](=O)=O + [CH2]NS(=O)(=O)CC(F)(F)F, 277.4

CS(=O)(=O)CNS(=O)(=O)CC(N)=O

- N-H: CS(=O)(=O)CNS(=O)(=O)CC([NH])=O + [H] (hydrogen atom), 476.2
- N-H: CS(=O)(=O)C[N]S(=O)(=O)CC(N)=O + [H] (hydrogen atom), 443.2
- C-H: [CH2]S(=O)(=O)CNS(=O)(=O)CC(N)=O + [H] (hydrogen atom), 438.2
- C-N: CS(=O)(=O)CNS(=O)(=O)C[C]=O + [NH2] (amino radical), 423.8
- C-H: CS(=O)(=O)CNS(=O)(=O)[CH]C(N)=O + [H] (hydrogen atom), 409.4
- C-H: CS(=O)(=O)[CH]NS(=O)(=O)CC(N)=O + [H] (hydrogen atom), 391.9
- C-N: [CH2]S(C)(=O)=O + [NH]S(=O)(=O)CC(N)=O, 389.2
- C-C: [CH2]S(=O)(=O)NCS(C)(=O)=O + N[C]=O, 371.5
- N-S: CS(=O)(=O)C[NH] + NC(=O)C[S](=O)=O, 318.2
- C-S: CS(=O)(=O)CN[S](=O)=O + [CH2]C(N)=O, 302.7
- C-S: [CH3] (methyl radical) + NC(=O)CS(=O)(=O)NC[S](=O)=O, 302.2
- C-S: C[S](=O)=O + [CH2]NS(=O)(=O)CC(N)=O, 278.2

CS(=O)(=O)CNS(=O)(=O)CC=O

- N-H: CS(=O)(=O)C[N]S(=O)(=O)CC=O + [H] (hydrogen atom), 444.0
- C-H: [CH2]S(=O)(=O)CNS(=O)(=O)CC=O + [H] (hydrogen atom), 438.6
- C-H: CS(=O)(=O)CNS(=O)(=O)[CH]C=O + [H] (hydrogen atom), 401.9
- C-H: CS(=O)(=O)[CH]NS(=O)(=O)CC=O + [H] (hydrogen atom), 400.3
- C-N: [CH2]S(C)(=O)=O + [NH]S(=O)(=O)CC=O, 389.0
- C-H: CS(=O)(=O)CNS(=O)(=O)C[C]=O + [H] (hydrogen atom), 379.2
- C-C: [CH2]S(=O)(=O)NCS(C)(=O)=O + [CH]=O (formyl radical), 350.3
- N-S: CS(=O)(=O)C[NH] + O=CC[S](=O)=O, 323.6
- C-S: [CH3] (methyl radical) + O=CCS(=O)(=O)NC[S](=O)=O, 302.3
- C-S: C[S](=O)=O + [CH2]NS(=O)(=O)CC=O, 282.3
- C-S: CS(=O)(=O)CN[S](=O)=O + [CH2]C=O, 281.7

CS(=O)(=O)CNS(=O)(=O)CCN

- N-H: CS(=O)(=O)C[N]S(=O)(=O)CCN + [H] (hydrogen atom), 439.7
- C-H: [CH2]S(=O)(=O)CNS(=O)(=O)CCN + [H] (hydrogen atom), 426.3
- C-H: CS(=O)(=O)CNS(=O)(=O)[CH]CN + [H] (hydrogen atom), 424.6
- N-H: CS(=O)(=O)CNS(=O)(=O)CC[NH] + [H] (hydrogen atom), 420.0
- C-H: CS(=O)(=O)[CH]NS(=O)(=O)CCN + [H] (hydrogen atom), 400.7
- C-N: [CH2]S(C)(=O)=O + [NH]S(=O)(=O)CCN, 385.4
- C-H: CS(=O)(=O)CNS(=O)(=O)C[CH]N + [H] (hydrogen atom), 376.5
- C-N: [CH2]CS(=O)(=O)NCS(C)(=O)=O + [NH2] (amino radical), 362.9
- C-C: [CH2]S(=O)(=O)NCS(C)(=O)=O + [CH2]N, 362.8
- C-S: CS(=O)(=O)CN[S](=O)=O + [CH2]CN, 329.2
- N-S: CS(=O)(=O)C[NH] + NCC[S](=O)=O, 317.5
- C-S: [CH3] (methyl radical) + NCCS(=O)(=O)NC[S](=O)=O, 309.0
- C-S: C[S](=O)=O + [CH2]NS(=O)(=O)CCN, 277.4

CS(=O)(=O)CNS(=O)(=O)CCO

- O-H: CS(=O)(=O)CNS(=O)(=O)CC[O] + [H] (hydrogen atom), 449.5
- N-H: CS(=O)(=O)C[N]S(=O)(=O)CCO + [H] (hydrogen atom), 444.5
- C-H: [CH2]S(=O)(=O)CNS(=O)(=O)CCO + [H] (hydrogen atom), 438.3
- C-H: CS(=O)(=O)CNS(=O)(=O)[CH]CO + [H] (hydrogen atom), 422.6
- C-O: [CH2]CS(=O)(=O)NCS(C)(=O)=O + [OH] (hydroxyl radical), 397.1
- C-H: CS(=O)(=O)CNS(=O)(=O)C[CH]O + [H] (hydrogen atom), 397.0
- C-H: CS(=O)(=O)[CH]NS(=O)(=O)CCO + [H] (hydrogen atom), 394.1
- C-N: [CH2]S(C)(=O)=O + [NH]S(=O)(=O)CCO, 380.6
- C-C: [CH2]S(=O)(=O)NCS(C)(=O)=O + [CH2]O, 379.1
- C-S: CS(=O)(=O)CN[S](=O)=O + [CH2]CO, 327.3
- N-S: CS(=O)(=O)C[NH] + O=[S](=O)CCO, 314.4
- C-S: [CH3] (methyl radical) + O=[S](=O)CNS(=O)(=O)CCO, 306.0
- C-S: C[S](=O)=O + [CH2]NS(=O)(=O)CCO, 280.5